## Computed conformers (gas phase, atoms numbered as in the SMILES, hydrogens last, ±0.004 eV)

### N#CN1C[C@@H]2NCC[C@@H]([C@@H](Cc3cncs3)OC(F)(F)F)C[C@@H]21

| conformer | shape | relative energy (eV) |
| --- | --- | --- |
| 1 | C8-C9-C10-C11 -61°; C9-C10-C11-C12 -54°; C10-C11-C12-C13 116°; C9-C10-O17-C18 133°; C10-O17-C18-F19 -64° | 0.000 |
| 2 | C8-C9-C10-C11 -60°; C9-C10-C11-C12 -58°; C10-C11-C12-C13 -86°; C9-C10-O17-C18 133°; C10-O17-C18-F19 177° | 0.035 |
| 3 | C8-C9-C10-C11 70°; C9-C10-C11-C12 -173°; C10-C11-C12-C13 -102°; C9-C10-O17-C18 104°; C10-O17-C18-F19 -57° | 0.084 |
| 4 | C8-C9-C10-C11 -61°; C9-C10-C11-C12 -169°; C10-C11-C12-C13 -104°; C9-C10-O17-C18 120°; C10-O17-C18-F19 57° | 0.091 |
| 5 | C8-C9-C10-C11 -72°; C9-C10-C11-C12 67°; C10-C11-C12-C13 -121°; C9-C10-O17-C18 132°; C10-O17-C18-F19 58° | 0.099 |

### N#CN1C[C@@H]2NCC[C@@H]([C@H](Cc3cncs3)OC(F)(F)F)C[C@@H]21

| conformer | shape | relative energy (eV) |
| --- | --- | --- |
| 1 | C8-C9-C10-C11 59°; C9-C10-C11-C12 173°; C10-C11-C12-C13 103°; C9-C10-O17-C18 -105°; C10-O17-C18-F19 58° | 0.000 |
| 2 | C8-C9-C10-C11 -56°; C9-C10-C11-C12 -53°; C10-C11-C12-C13 119°; C9-C10-O17-C18 -156°; C10-O17-C18-F19 50° | 0.009 |
| 3 | C8-C9-C10-C11 -169°; C9-C10-C11-C12 59°; C10-C11-C12-C13 -112°; C9-C10-O17-C18 -133°; C10-O17-C18-F19 63° | 0.029 |
| 4 | C8-C9-C10-C11 -156°; C9-C10-C11-C12 -57°; C10-C11-C12-C13 112°; C9-C10-O17-C18 -139°; C10-O17-C18-F19 59° | 0.046 |
| 5 | C8-C9-C10-C11 -57°; C9-C10-C11-C12 -52°; C10-C11-C12-C13 120°; C9-C10-O17-C18 -133°; C10-O17-C18-F19 63° | 0.051 |

### N#CN1C[C@@H]2NCC[C@@H]([C@H](Cc3cncs3)OC(F)(F)F)C[C@H]21

| conformer | shape | relative energy (eV) |
| --- | --- | --- |
| 1 | C8-C9-C10-C11 -174°; C9-C10-C11-C12 57°; C10-C11-C12-C13 -115°; C9-C10-O17-C18 -134°; C10-O17-C18-F19 -57° | 0.000 |
| 2 | C8-C9-C10-C11 -173°; C9-C10-C11-C12 60°; C10-C11-C12-C13 76°; C9-C10-O17-C18 -133°; C10-O17-C18-F19 -177° | 0.012 |
| 3 | C8-C9-C10-C11 -175°; C9-C10-C11-C12 58°; C10-C11-C12-C13 -114°; C9-C10-O17-C18 -132°; C10-O17-C18-F19 64° | 0.035 |
| 4 | C8-C9-C10-C11 54°; C9-C10-C11-C12 173°; C10-C11-C12-C13 98°; C9-C10-O17-C18 -105°; C10-O17-C18-F19 58° | 0.049 |